## Calculated electron affinities of radicals (isolated molecules, 298.15 K, from a machine-learned potential, ±1.9 kJ/mol)

radical: anion; electron affinity (kJ/mol)
[NH]CN1CCC(N)C1: [NH-]CN1CCC(N)C1; 108
[NH]C1CCN(CN)C1: [NH-]C1CCN(CN)C1; 95